**Isomers of C12H20S2, computed (isolated molecules, 298.15 K, machine-learned potential, ±1 kJ/mol)**

{"isomer": "C1CS[C@H]2[C@H](C1)CC[C@@H]1CCSC[C@@H]12", "enthalpy_above_the_lowest_of_these_kj_per_mol": 0.0}
{"isomer": "C1CS[C@H]2[C@H](C1)CC[C@H]1CCSC[C@H]12", "enthalpy_above_the_lowest_of_these_kj_per_mol": 5.2}
{"isomer": "C1CS[C@H]2[C@H](C1)CC[C@H]1CCSC[C@@H]12", "enthalpy_above_the_lowest_of_these_kj_per_mol": 14.2}
{"isomer": "C1CS[C@H]2[C@H](C1)CC[C@@H]1CCSC[C@H]12", "enthalpy_above_the_lowest_of_these_kj_per_mol": 28.8}